**Bond strengths of C=CC(OC=N)C1CO1 (computed, isolated molecules, 298.15 K, machine-learned potential, ±0.5 kcal/mol)**

bond: radicals formed | bond dissociation enthalpy (kcal/mol)
C-C: vinyl radical, [CH]=C + N=CO[CH]C1CO1 | 96.8
C-O: C=C[CH]C1CO1 + N=C[O] | 65.8
C-O: C=CC([O])C1CO1 + [CH]=N | 99.2
C-C: C=C[CH]OC=N + [CH]1CO1 | 79.7
C-H: [CH]=CC(OC=N)C1CO1 + hydrogen atom, [H] | 111.9
C-H: C=[C]C(OC=N)C1CO1 + hydrogen atom, [H] | 110.0
C-H: C=C[C](OC=N)C1CO1 + hydrogen atom, [H] | 84.6
C-H: C=CC(O[C]=N)C1CO1 + hydrogen atom, [H] | 101.2
N-H: C=CC(OC=[N])C1CO1 + hydrogen atom, [H] | 99.1
C-H: C=CC(OC=N)[C]1CO1 + hydrogen atom, [H] | 103.9
C-H: C=CC(OC=N)C1[CH]O1 + hydrogen atom, [H] | 104.4